Calculated bond dissociation enthalpies (isolated molecules, 298.15 K, ±2 kJ/mol)

COc1ccc(CC(CO)OC)cc1:

bond,radicals formed,bond dissociation enthalpy (kJ/mol)
C-H,COc1[c]cc(CC(CO)OC)cc1 + hydrogen atom ([H]),471.0
C-H,COc1c[c]c(CC(CO)OC)cc1 + hydrogen atom ([H]),469.7
O-H,COc1ccc(CC(C[O])OC)cc1 + hydrogen atom ([H]),440.8
C-C,COc1cc[c]cc1 + [CH2]C(CO)OC,433.7
C-O,methoxy radical (C[O]) + COC(CO)Cc1cc[c]cc1,426.2
C-H,[CH2]Oc1ccc(CC(CO)OC)cc1 + hydrogen atom ([H]),408.2
C-O,[CH2]C(Cc1ccc(OC)cc1)OC + hydroxyl radical ([OH]),401.9
C-H,[CH2]OC(CO)Cc1ccc(OC)cc1 + hydrogen atom ([H]),400.4
C-H,CO[C](CO)Cc1ccc(OC)cc1 + hydrogen atom ([H]),396.2
C-H,COc1ccc(CC([CH]O)OC)cc1 + hydrogen atom ([H]),394.8
C-O,COc1ccc(C[CH]CO)cc1 + methoxy radical (C[O]),368.3
C-H,COc1ccc([CH]C(CO)OC)cc1 + hydrogen atom ([H]),366.0
C-C,CO[CH]Cc1ccc(OC)cc1 + [CH2]O,354.2
C-O,COc1ccc(CC([O])CO)cc1 + methyl radical ([CH3]),350.8
C-C,[CH2]c1ccc(OC)cc1 + CO[CH]CO,311.7
C-O,methyl radical ([CH3]) + COC(CO)Cc1ccc([O])cc1,268.0

COc1ccc(CC(S)CO)cc1:

bond,radicals formed,bond dissociation enthalpy (kJ/mol)
C-H,COc1[c]cc(CC(S)CO)cc1 + hydrogen atom ([H]),474.8
C-H,COc1c[c]c(CC(S)CO)cc1 + hydrogen atom ([H]),470.0
O-H,COc1ccc(CC(S)C[O])cc1 + hydrogen atom ([H]),441.5
C-C,COc1cc[c]cc1 + [CH2]C(S)CO,430.8
C-O,methoxy radical (C[O]) + OCC(S)Cc1cc[c]cc1,426.1
C-H,[CH2]Oc1ccc(CC(S)CO)cc1 + hydrogen atom ([H]),408.3
C-O,[CH2]C(S)Cc1ccc(OC)cc1 + hydroxyl radical ([OH]),400.7
C-H,COc1ccc(CC(S)[CH]O)cc1 + hydrogen atom ([H]),395.0
C-H,COc1ccc(C[C](S)CO)cc1 + hydrogen atom ([H]),392.6
C-H,COc1ccc([CH]C(S)CO)cc1 + hydrogen atom ([H]),368.5
S-H,COc1ccc(CC([S])CO)cc1 + hydrogen atom ([H]),366.7
C-C,COc1ccc(C[CH]S)cc1 + [CH2]O,343.3
C-S,COc1ccc(C[CH]CO)cc1 + sulfanyl radical ([SH]),320.0
C-C,[CH2]c1ccc(OC)cc1 + OC[CH]S,302.3
C-O,methyl radical ([CH3]) + [O]c1ccc(CC(S)CO)cc1,269.2

CP(C)C(CO)C[Si](C)(C)C:

bond,radicals formed,bond dissociation enthalpy (kJ/mol)
O-H,CP(C)C(C[O])C[Si](C)(C)C + hydrogen atom ([H]),441.5
C-H,[CH2][Si](C)(C)CC(CO)P(C)C + hydrogen atom ([H]),422.7
C-H,[CH2]P(C)C(CO)C[Si](C)(C)C + hydrogen atom ([H]),406.8
C-H,CP(C)C([CH][Si](C)(C)C)CO + hydrogen atom ([H]),394.9
C-H,CP(C)C([CH]O)C[Si](C)(C)C + hydrogen atom ([H]),393.9
C-O,[CH2]C(C[Si](C)(C)C)P(C)C + hydroxyl radical ([OH]),387.2
C-Si,C[Si](C)CC(CO)P(C)C + methyl radical ([CH3]),387.0
C-H,CP(C)[C](CO)C[Si](C)(C)C + hydrogen atom ([H]),383.0
C-Si,[CH2]C(CO)P(C)C + C[Si](C)C,367.2
C-C,CP(C)[CH]CO + [CH2][Si](C)(C)C,339.6
C-C,CP(C)[CH]C[Si](C)(C)C + [CH2]O,327.7
C-P,methyl radical ([CH3]) + C[P]C(CO)C[Si](C)(C)C,311.4
C-P,C[P]C + C[Si](C)(C)C[CH]CO,287.3